Bond strengths (computed, gas phase, 298.15 K, ±0.5 kcal/mol):

**CSCC=NCC(C)=O**

bond: radicals formed | bond dissociation enthalpy (kcal/mol)
C-S: C[S] + [CH2]C=NCC(C)=O | 62.7
C-N: CSCC=[N] + [CH2]C(C)=O | 69.2
C-C: [CH2]N=CCSC + acetyl radical, C[C]=O | 71.0
C-S: methyl radical, [CH3] + CC(=O)CN=CC[S] | 75.3
C-H: CSCC=N[CH]C(C)=O + hydrogen atom, [H] | 81.4
C-H: CS[CH]C=NCC(C)=O + hydrogen atom, [H] | 83.8
C-C: [CH2]SC + [CH]=NCC(C)=O | 84.4
C-C: CSCC=NC[C]=O + methyl radical, [CH3] | 84.9
C-H: [CH2]SCC=NCC(C)=O + hydrogen atom, [H] | 94.4
C-H: [CH2]C(=O)CN=CCSC + hydrogen atom, [H] | 95.8
C-H: CSC[C]=NCC(C)=O + hydrogen atom, [H] | 98.5

**CN(CC(N)=O)C1CCCCNC1**

C-N: C[N]CC(N)=O + [CH]1CCCCNC1 | 74.7
C-N: methyl radical, [CH3] + NC(=O)C[N]C1CCCCNC1 | 76.1
C-N: C[N]C1CCCCNC1 + [CH2]C(N)=O | 76.3
C-C: [CH2]N(C)C1CCCCNC1 + N[C]=O | 80.4
C-H: CN([CH]C(N)=O)C1CCCCNC1 + hydrogen atom, [H] | 88.2
C-H: CN(CC(N)=O)C1[CH]NCCCC1 + hydrogen atom, [H] | 89.2
C-H: CN(CC(N)=O)C1CCC[CH]NC1 + hydrogen atom, [H] | 90.2
C-H: CN(CC(N)=O)[C]1CCCCNC1 + hydrogen atom, [H] | 91.8
C-H: [CH2]N(CC(N)=O)C1CCCCNC1 + hydrogen atom, [H] | 92.2
N-H: CN(CC(N)=O)C1CCCC[N]C1 + hydrogen atom, [H] | 93.9
C-H: CN(CC(N)=O)C1[CH]CCCNC1 + hydrogen atom, [H] | 96.3
C-H: CN(CC(N)=O)C1C[CH]CCNC1 + hydrogen atom, [H] | 96.8
C-H: CN(CC(N)=O)C1CC[CH]CNC1 + hydrogen atom, [H] | 97.2
C-N: CN(C[C]=O)C1CCCCNC1 + amino radical, [NH2] | 100.5
N-H: CN(CC([NH])=O)C1CCCCNC1 + hydrogen atom, [H] | 114.8

**C#CCC(=O)N=[N+]=[N-]**

C-C: C#C[CH2] + [N-]=[N+]=N[C]=O | 76.0
C-N: C#CC[C]=O + [N]=[N+]=[N-] | 78.0
C-H: C#C[CH]C(=O)N=[N+]=[N-] + hydrogen atom, [H] | 84.9
C-C: [C]#C + [CH2]C(=O)N=[N+]=[N-] | 117.5
C-H: [C]#CCC(=O)N=[N+]=[N-] + hydrogen atom, [H] | 133.9

**C=COCCN**

C-O: C=C[O] + [CH2]CN | 67.2
C-C: [CH2]OC=C + [CH2]N | 82.3
C-N: [CH2]COC=C + amino radical, [NH2] | 87.1
C-H: C=COC[CH]N + hydrogen atom, [H] | 92.1
C-H: C=CO[CH]CN + hydrogen atom, [H] | 97.5
N-H: C=COCC[NH] + hydrogen atom, [H] | 100.7
C-O: vinyl radical, [CH]=C + NCC[O] | 101.2
C-H: C=[C]OCCN + hydrogen atom, [H] | 109.8
C-H: [CH]=COCCN + hydrogen atom, [H] | 114.1

**NCc1cccc2cc(Br)[nH]c12**

C-N: amino radical, [NH2] + [CH2]c1cccc2cc(Br)[nH]c12 | 75.8
C-H: N[CH]c1cccc2cc(Br)[nH]c12 + hydrogen atom, [H] | 83.9
C-Br: NCc1cccc2c[c][nH]c12 + bromine atom, [Br] | 86.7
N-H: NCc1cccc2c1[N]C(Br)=C2 + hydrogen atom, [H] | 92.0
C-C: [CH2]N + Brc1cc2ccc[c]c2[nH]1 | 100.2
N-H: [NH]Cc1cccc2cc(Br)[nH]c12 + hydrogen atom, [H] | 100.7
C-H: NCc1c[c]cc2cc(Br)[nH]c12 + hydrogen atom, [H] | 113.0
C-H: NCc1[c]ccc2cc(Br)[nH]c12 + hydrogen atom, [H] | 113.0
C-H: NCc1cc[c]c2cc(Br)[nH]c12 + hydrogen atom, [H] | 113.4
C-H: NCc1cccc2[c]c(Br)[nH]c12 + hydrogen atom, [H] | 120.8

**CC(=O)Nc1nccc(N(C)C)n1**

C-N: C[N]c1ccnc(NC(C)=O)n1 + methyl radical, [CH3] | 79.3
C-C: methyl radical, [CH3] + CN(C)c1ccnc(N[C]=O)n1 | 87.7
C-H: [CH2]N(C)c1ccnc(NC(C)=O)n1 + hydrogen atom, [H] | 91.5
C-N: acetyl radical, C[C]=O + CN(C)c1ccnc([NH])n1 | 92.6
C-H: [CH2]C(=O)Nc1nccc(N(C)C)n1 + hydrogen atom, [H] | 98.2
C-N: CC(=O)Nc1n[c]ccn1 + C[N]C | 100.2
N-H: CC(=O)[N]c1nccc(N(C)C)n1 + hydrogen atom, [H] | 106.9
C-H: CC(=O)Nc1n[c]cc(N(C)C)n1 + hydrogen atom, [H] | 107.4
C-N: CC([NH])=O + CN(C)c1ccn[c]n1 | 112.4
C-H: CC(=O)Nc1nc[c]c(N(C)C)n1 + hydrogen atom, [H] | 113.9